**Enthalpies of isomers of C7H12F3N3O2S (calculated, isolated molecules, 298.15 K, ±1.1 kJ/mol)**

isomer: ΔH relative to the lowest isomer listed (kJ/mol)
O/N=C/N1C[C@](S)(OC(F)(F)F)CCCN1: 0
O/N=C\N1C[C@](S)(OC(F)(F)F)CCCN1: 6